**Electron affinities of radicals, computed (gas phase, 298.15 K, machine-learned potential, ±3 kJ/mol)**

radical,anion,electron affinity (kJ/mol)
N[C](C(=O)NC[N+](=O)[O-])C1CCC1,N[C-](C(=O)NC[N+](=O)[O-])C1CCC1,158
CC(=O)N[CH]C(=O)OCCc1ccccc1,CC(=O)N[CH-]C(=O)OCCc1ccccc1,172
[CH2]C(=O)NCC(=O)OCCc1ccccc1,[CH2-]C(=O)NCC(=O)OCCc1ccccc1,182
CC(=O)[N]CC(=O)OCCc1ccccc1,CC(=O)[N-]CC(=O)OCCc1ccccc1,301
NC(C(=O)[N]C[N+](=O)[O-])C1CCC1,NC(C(=O)[N-]C[N+](=O)[O-])C1CCC1,357